Vibrations (calculated, gas phase, harmonic)

Fc1ccc(C2CCCCC2)cc1 ((4-fluorophenyl)cyclohexane), C12H15F

Vibrational wavenumbers, cm⁻¹: 36, 75, 87, 207, 220, 232, 257, 348, 402, 410, 423, 442, 464, 492, 542, 569, 645, 735, 769, 798, 824, 829, 846, 854, 880, 906, 917, 938, 958, 975, 1024, 1034, 1053, 1069, 1092, 1108, 1122, 1160, 1177, 1210, 1228, 1260, 1264, 1292, 1300, 1309, 1324, 1334, 1356, 1369, 1378, 1387, 1389, 1399, 1451, 1485, 1490, 1492, 1496, 1509, 1552, 1642, 1658, 3003, 3015, 3016, 3020, 3021, 3024, 3071, 3074, 3075, 3075, 3081, 3177, 3181, 3213, 3214
Zero-point energy: 152.6 kcal/mol
Entropy at 298.15 K (vibrations below 60 cm^-1 counted as 60): 433.0 J/(mol K)
Rotational constants (GHz): 2.439, 0.353, 0.352

OCC[C@@H](F)Oc1nnc(CO)s1, C6H9FN2O3S

Vibrational wavenumbers, cm⁻¹: 36, 41, 66, 104, 123, 148, 169, 214, 236, 285, 290, 357, 380, 427, 449, 474, 556, 572, 592, 604, 628, 770, 785, 807, 833, 920, 962, 1029, 1085, 1094, 1104, 1127, 1142, 1145, 1188, 1226, 1269, 1273, 1306, 1332, 1356, 1403, 1416, 1439, 1450, 1470, 1479, 1513, 1516, 1540, 1563, 3020, 3026, 3058, 3060, 3104, 3114, 3129, 3712, 3762
Zero-point energy: 103.3 kcal/mol
Entropy at 298.15 K (vibrations below 60 cm^-1 counted as 60): 477.8 J/(mol K)
Rotational constants (GHz): 1.323, 0.388, 0.324

CS[C@@H]1CC[C@@H]2SC[C@@H]3C[C@H](C)CCC[C@@H]3[C@@H]2N1, C15H27NS2

Vibrational wavenumbers, cm⁻¹: 45, 58, 74, 94, 114, 126, 133, 142, 163, 181, 231, 239, 248, 267, 299, 311, 319, 339, 355, 382, 405, 419, 424, 459, 487, 510, 538, 578, 638, 696, 728, 741, 762, 783, 798, 800, 824, 845, 878, 891, 902, 917, 942, 953, 961, 978, 979, 982, 993, 1005, 1018, 1038, 1062, 1082, 1089, 1097, 1104, 1123, 1128, 1141, 1160, 1177, 1193, 1209, 1216, 1222, 1238, 1253, 1258, 1265, 1276, 1308, 1314, 1317, 1331, 1335, 1342, 1348, 1354, 1366, 1374, 1378, 1382, 1386, 1387, 1398, 1399, 1407, 1413, 1421, 1466, 1469, 1480, 1484, 1484, 1491, 1494, 1498, 1500, 1504, 1508, 1513, 2970, 2979, 2986, 3007, 3012, 3013, 3017, 3024, 3024, 3028, 3032, 3035, 3037, 3038, 3046, 3054, 3064, 3081, 3086, 3092, 3096, 3098, 3108, 3119, 3135, 3154, 3485
Zero-point energy: 254.4 kcal/mol
Entropy at 298.15 K (vibrations below 60 cm^-1 counted as 60): 567.8 J/(mol K)
Rotational constants (GHz): 0.426, 0.302, 0.223

CS[C@@H]1CC[C@@H]2SC[C@@H]3C[C@H](C)CCC[C@H]3[C@@H]2N1, C15H27NS2

Vibrational wavenumbers, cm⁻¹: 36, 55, 70, 90, 106, 123, 153, 161, 184, 197, 224, 231, 240, 256, 271, 293, 298, 326, 353, 387, 398, 409, 428, 469, 490, 510, 531, 554, 592, 646, 718, 734, 753, 773, 793, 804, 833, 841, 866, 895, 897, 928, 943, 958, 964, 974, 976, 983, 1002, 1027, 1041, 1066, 1068, 1074, 1091, 1098, 1122, 1128, 1146, 1152, 1157, 1176, 1194, 1200, 1223, 1235, 1247, 1253, 1270, 1281, 1285, 1294, 1310, 1314, 1334, 1337, 1342, 1345, 1351, 1354, 1373, 1376, 1381, 1386, 1393, 1397, 1402, 1409, 1417, 1422, 1474, 1477, 1482, 1485, 1488, 1489, 1492, 1497, 1499, 1504, 1507, 1507, 2887, 2932, 2992, 3004, 3007, 3012, 3018, 3019, 3024, 3026, 3028, 3038, 3049, 3052, 3055, 3056, 3064, 3066, 3070, 3083, 3091, 3100, 3108, 3110, 3144, 3153, 3519
Zero-point energy: 254.2 kcal/mol
Entropy at 298.15 K (vibrations below 60 cm^-1 counted as 60): 570.5 J/(mol K)
Rotational constants (GHz): 0.658, 0.193, 0.169